Calculated bond lengths and angles (gas phase, atoms numbered as in the SMILES, hydrogens last)

COC/C(=N/C[C@H]1CO1)OC:

bond: length (Å)
C1-O2: 1.419
O2-C3: 1.411
C3-C4: 1.510
C4=N5: 1.270
N5-C6: 1.451
C6-C7: 1.508
C7-C8: 1.460
C8-O9: 1.436
C4-O10: 1.352
O10-C11: 1.428
O9-C7: 1.426

angle: value (degrees)
C1-O2-C3: 112.2
O2-C3-C4: 112.5
C3-C4-N5: 118.8
C3-C4-O10: 119.0
N5-C4-O10: 122.1
C4-N5-C6: 117.8
N5-C6-C7: 111.0
C6-C7-C8: 122.7
C6-C7-O9: 117.1
C8-C7-O9: 59.7
C7-C8-O9: 59.0
C8-O9-C7: 61.3
C4-O10-C11: 118.9

COC/C(=N\C[C@H]1CO1)OC:

bond: length (Å)
C1-O2: 1.413
O2-C3: 1.411
C3-C4: 1.518
C4=N5: 1.267
N5-C6: 1.451
C6-C7: 1.508
C7-C8: 1.459
C8-O9: 1.435
C4-O10: 1.349
O10-C11: 1.426
O9-C7: 1.429

angle: value (degrees)
C1-O2-C3: 112.1
O2-C3-C4: 112.4
C3-C4-N5: 128.6
C3-C4-O10: 110.6
N5-C4-O10: 120.7
C4-N5-C6: 118.0
N5-C6-C7: 111.8
C6-C7-C8: 122.9
C6-C7-O9: 116.4
C8-C7-O9: 59.6
C7-C8-O9: 59.2
C8-O9-C7: 61.2
C4-O10-C11: 115.5

COP(=O)(C[C@H](O)CBr)OC:

bond: length (Å)
C1-O2: 1.432
O2-P3: 1.581
P3=O4: 1.465
P3-C5: 1.788
C5-C6: 1.532
C6-O7: 1.410
C6-C8: 1.515
C8-Br9: 1.941
P3-O10: 1.584
O10-C11: 1.438

angle: value (degrees)
C1-O2-P3: 120.5
O2-P3-O4: 111.1
O2-P3-C5: 108.2
O2-P3-O10: 105.9
O4-P3-C5: 114.1
O4-P3-O10: 115.0
C5-P3-O10: 101.8
P3-C5-C6: 110.4
C5-C6-O7: 111.4
C5-C6-C8: 111.9
O7-C6-C8: 104.4
C6-C8-Br9: 111.6
P3-O10-C11: 118.0

CN(C)C[C@H](C#N)CCO:

bond: length (Å)
C1-N2: 1.459
N2-C3: 1.457
N2-C4: 1.463
C4-C5: 1.538
C5-C6: 1.466
C6#N7: 1.157
C5-C8: 1.538
C8-C9: 1.523
C9-O10: 1.411

angle: value (degrees)
C1-N2-C3: 109.6
C1-N2-C4: 110.5
C3-N2-C4: 110.5
N2-C4-C5: 111.4
C4-C5-C6: 109.8
C4-C5-C8: 113.9
C6-C5-C8: 109.3
C5-C6-N7: 178.5
C5-C8-C9: 113.2
C8-C9-O10: 112.7

C=C[C@H](OC/C=C\CC(C)=O)C1CCC1:

bond: length (Å)
C1=C2: 1.332
C2-C3: 1.499
C3-O4: 1.426
O4-C5: 1.419
C5-C6: 1.499
C6=C7: 1.336
C7-C8: 1.501
C8-C9: 1.525
C9-C10: 1.502
C9=O11: 1.212
C3-C12: 1.510
C12-C13: 1.543
C13-C14: 1.545
C14-C15: 1.546
C15-C12: 1.544

angle: value (degrees)
C1-C2-C3: 123.7
C2-C3-O4: 111.6
C2-C3-C12: 111.2
O4-C3-C12: 106.0
C3-O4-C5: 113.6
O4-C5-C6: 107.7
C5-C6-C7: 122.3
C6-C7-C8: 123.6
C7-C8-C9: 116.2
C8-C9-C10: 117.9
C8-C9-O11: 120.0
C10-C9-O11: 122.1
C3-C12-C13: 118.2
C3-C12-C15: 117.9

O=C(CC(F)F)[C@H](O)S:

bond: length (Å)
O1=C2: 1.212
C2-C3: 1.507
C3-C4: 1.507
C4-F5: 1.358
C4-F6: 1.357
C2-C7: 1.518
C7-O8: 1.382
C7-S9: 1.833

angle: value (degrees)
O1-C2-C3: 122.4
O1-C2-C7: 118.9
C3-C2-C7: 118.7
C2-C3-C4: 111.5
C3-C4-F5: 109.4
C3-C4-F6: 109.3
F5-C4-F6: 107.3
C2-C7-O8: 110.9
C2-C7-S9: 106.5
O8-C7-S9: 114.9